Electron affinities of radicals, calculated (gas phase, 298.15 K, ±0.02 eV)

| radical | anion | electron affinity (eV) |
| --- | --- | --- |
| [CH2]C(=O)Nc1cnc(CC)nc1 | [CH2-]C(=O)Nc1cnc(CC)nc1 | 2.208 |
| CCc1ncc([N]C(C)=O)cn1 | CCc1ncc([N-]C(C)=O)cn1 | 3.079 |